Conformers, calculated (isolated molecules, atoms numbered as in the SMILES, hydrogens last, from a machine-learned potential, ±0.1 kcal/mol)

CC[C@@H]1CNC[C@H]1/N=N/[C@@]1(C(N)(F)F)NCSC[C@H]1OC:

conformer,shape,relative energy (kcal/mol)
1,C1-C2-C3-C4 -67°; C6-C7-N8-N9 92°; N8-N9-C10-C11 -132°; N9-C10-C11-N12 -59°; C10-C11-N12-H34 54°; N9 on C10 equatorial; C11 on C10 axial; O20 on C19 axial; hydrogen bond N5-H···O20 2.30 Å,0.00
2,C1-C2-C3-C4 -180°; C6-C7-N8-N9 91°; N8-N9-C10-C11 -99°; N9-C10-C11-N12 -170°; C10-C11-N12-H34 -173°; N9 on C10 axial; C11 on C10 equatorial; O20 on C19 equatorial,3.92
3,C1-C2-C3-C4 57°; C6-C7-N8-N9 -133°; N8-N9-C10-C11 -95°; N9-C10-C11-N12 -45°; C10-C11-N12-H34 -176°; N9 on C10 axial; C11 on C10 equatorial; O20 on C19 equatorial; hydrogen bond N12-H···O20 2.04 Å,4.77
4,C1-C2-C3-C4 -65°; C6-C7-N8-N9 -132°; N8-N9-C10-C11 153°; N9-C10-C11-N12 -48°; C10-C11-N12-H34 -44°; N9 on C10 axial; C11 on C10 equatorial; O20 on C19 equatorial; hydrogen bond N12-H···O20 2.12 Å,5.23
5,C1-C2-C3-C4 52°; C6-C7-N8-N9 -120°; N8-N9-C10-C11 -105°; N9-C10-C11-N12 62°; C10-C11-N12-H34 169°; N9 on C10 axial; C11 on C10 equatorial; O20 on C19 equatorial,5.54

CC(=O)NCC(=O)CCCl:

conformer,shape,relative energy (kcal/mol)
1,C1-C2-N4-C5 -179°; C2-N4-C5-C6 -178°; N4-C5-C6-O7 -1°; C5-C6-C8-C9 126°; C6-C8-C9-Cl10 -67°,0.00
2,C1-C2-N4-C5 176°; C2-N4-C5-C6 -171°; N4-C5-C6-O7 0°; C5-C6-C8-C9 -178°; C6-C8-C9-Cl10 180°,0.16
3,C1-C2-N4-C5 166°; C2-N4-C5-C6 -80°; N4-C5-C6-O7 -9°; C5-C6-C8-C9 136°; C6-C8-C9-Cl10 -68°,0.81
4,C1-C2-N4-C5 -170°; C2-N4-C5-C6 68°; N4-C5-C6-O7 23°; C5-C6-C8-C9 -173°; C6-C8-C9-Cl10 179°,1.02
5,C1-C2-N4-C5 -179°; C2-N4-C5-C6 169°; N4-C5-C6-O7 4°; C5-C6-C8-C9 -41°; C6-C8-C9-Cl10 -61°,1.08

N[C@@H]1CO[C@@H](O)[C@H](C(F)(F)F)[C@@H]1C(=O)N/C(=N/O)n1cncc1S:

conformer,shape,relative energy (kcal/mol)
1,H25-N1-C2-C3 -69°; O4-C5-O6-H31 -62°; C5-C7-C8-F9 -170°; C7-C12-C13-O14 61°; C12-C13-N15-C16 176°; N1 on C2 axial; O6 on C5 axial; C8 on C7 axial; C13 on C12 equatorial; hydrogen bond N15-H···N1 1.94 Å,0.00
2,H25-N1-C2-C3 67°; O4-C5-O6-H31 -60°; C5-C7-C8-F9 73°; C7-C12-C13-O14 -81°; C12-C13-N15-C16 176°; N1 on C2 equatorial; O6 on C5 equatorial; C8 on C7 equatorial; C13 on C12 axial,2.49
3,H25-N1-C2-C3 48°; O4-C5-O6-H31 93°; C5-C7-C8-F9 -180°; C7-C12-C13-O14 73°; C12-C13-N15-C16 -179°; N1 on C2 axial; O6 on C5 axial; C8 on C7 axial; C13 on C12 equatorial; hydrogen bond N15-H···N1 1.90 Å,4.01
4,H25-N1-C2-C3 48°; O4-C5-O6-H31 -54°; C5-C7-C8-F9 -57°; C7-C12-C13-O14 53°; C12-C13-N15-C16 177°; hydrogen bond N15-H···N1 1.86 Å,6.18

N[C@@H]1CO[C@@H](O)[C@H](C(F)(F)F)[C@@H]1C(=O)N/C(=N\O)n1cncc1S:

conformer,shape,relative energy (kcal/mol)
1,H25-N1-C2-C3 48°; O4-C5-O6-H31 -56°; C5-C7-C8-F9 -57°; C7-C12-C13-O14 55°; C12-C13-N15-C16 -178°; hydrogen bond N15-H···N1 1.87 Å,0.00
2,H25-N1-C2-C3 -71°; O4-C5-O6-H31 94°; C5-C7-C8-F9 69°; C7-C12-C13-O14 63°; C12-C13-N15-C16 176°; N1 on C2 axial; O6 on C5 axial; C8 on C7 axial; C13 on C12 equatorial; hydrogen bond N15-H···N1 1.93 Å,0.11
3,H25-N1-C2-C3 52°; O4-C5-O6-H31 -58°; C5-C7-C8-F9 -169°; C7-C12-C13-O14 -117°; C12-C13-N15-C16 4°; N1 on C2 axial; O6 on C5 axial; C8 on C7 axial; C13 on C12 equatorial; hydrogen bond N1-H···O14 2.23 Å,1.12
4,H25-N1-C2-C3 -174°; O4-C5-O6-H31 79°; C5-C7-C8-F9 57°; C7-C12-C13-O14 116°; C12-C13-N15-C16 171°; hydrogen bond N15-H···O4 1.86 Å,2.33
5,H25-N1-C2-C3 -171°; O4-C5-O6-H31 -66°; C5-C7-C8-F9 -67°; C7-C12-C13-O14 -20°; C12-C13-N15-C16 176°,2.50